## Electron affinities of radicals, computed (gas phase, 298.15 K, from a machine-learned potential, ±0.5 kcal/mol)

radical: anion | electron affinity (kcal/mol)
O=S1(=O)[CH]CC=C1C1CCC1: O=S1(=O)[CH-]CC=C1C1CCC1 | 41.1
O=S1(=O)[CH]CC=C1C1CO1: O=S1(=O)[CH-]CC=C1C1CO1 | 45.1
O=S1(=O)[CH]CC=C1CF: O=S1(=O)[CH-]CC=C1CF | 46.4
O=S1(=O)[CH]CC=C1F: O=S1(=O)[CH-]CC=C1F | 48.0
O=S1(=O)[CH]CC=C1CO: O=S1(=O)[CH-]CC=C1CO | 48.2
O=S1(=O)[CH]CC=C1C(F)F: O=S1(=O)[CH-]CC=C1C(F)F | 50.5
[O]CC1=CCCS1(=O)=O: O=S1(=O)CCC=C1C[O-] | 58.8